## Isomers (computed, gas phase, 298.15 K)

### C16H17N5O (±4 kJ/mol)

isomer: ΔH relative to the lowest isomer listed (kJ/mol)
CCc1cc(N)c2nnn(C(=O)Nc3ccccc3)c2c1C: 0.0
NC(=O)[C@@H]1C[C@@H](/C=C/c2ccnnn2)CCc2ccncc21: 167.0
CCOc1cc(N(C)C)c(C#N)cc1/C=N/c1cccnn1: 230.1
C(=C/[C@@H]1O[C@@H]1/C=N/[C@@H]1CCCN1)/c1nncc2ccncc12: 341.3

### C11H11NO3 (±3 kJ/mol)

C[C@@H]1C(=O)NC(=O)[C@H]1Oc1ccccc1: 0.0
O=C(COc1ccccc1)/N=C/[C@@H]1CO1: 267.0

### C9H10F2 (±0.9 kJ/mol)

CC#C/C=C\[C@@H]1C[C@@H]1C(F)F: 0.0
CC#C/C=C\[C@@H]1C[C@H]1C(F)F: 0.1
CC#C/C=C/[C@@H]1C[C@H]1C(F)F: 1.0
CC#C/C=C/[C@@H]1C[C@@H]1C(F)F: 1.9

### C8H12N8O (±3 kJ/mol)

C[C@@](Cc1ncncn1)(NN)c1noc(N)n1: 0.0
CO[C@@H](Cc1n[nH]c(NN)n1)c1cnncn1: 105.1

### C14H14O (±1 kJ/mol)

C=C/C=C(/C(=C)C)C(=O)c1ccccc1: 0.0
C=C/C=C(\C(=C)C)C(=O)c1ccccc1: 5.8

### C6H13N3O2 (±2 kJ/mol)

NCN1CCCN(C(=O)O)C1: 0.0
NC(=O)[C@@H]1CC[C@@]1(N)[C@@H](N)O: 19.1
COC1(N(N)C(N)=O)CCC1: 149.4
NCN(O)[C@@H]1CC[C@@H](C=O)N1: 245.8
N[C@@H]([C@H]1CCCNC1)[N+](=O)[O-]: 285.3
CN[C@@H]1CCC[C@@H]([N+](=O)[O-])N1: 295.8
N[C@@H](NO)[C@@H]1OCC[C@H]2N[C@@H]12: 319.7
CCO/C(=N/O)C1CNNC1: 336.7

### C5H4N2O3 (±1.9 kJ/mol)

O=Cc1nc(C(=O)O)c[nH]1: 0.0
O=Cc1c[nH]c(C(=O)O)n1: 1.9
O=[N+]([O-])c1cnccc1O: 306.4
O=[N+]([O-])c1ccncc1O: 320.2
O=[N+]([O-])c1cncc(O)c1: 333.4

### C5H8ClNO2 (±0.8 kJ/mol)

NC/C=C/C(=O)OCCl: 0.0
NC/C=C\C(=O)OCCl: 9.9